## Calculated electron affinities of radicals (isolated molecules, 298.15 K, from a machine-learned potential, ±0.5 kcal/mol)

| radical | anion | electron affinity (kcal/mol) |
| --- | --- | --- |
| [C]#Cc1cc2ccccc2cn1 | [C-]#Cc1cc2ccccc2cn1 | 76.5 |